# Conformers (calculated, gas phase, atoms numbered as in the SMILES, hydrogens last, from a machine-learned potential, ±0.4 kJ/mol)

## CC(C)C[C@@H](CN)S(C)(=O)=O

conformer	shape	energy above the lowest (kJ/mol)
1	C1-C2-C4-C5 59°; C2-C4-C5-C6 60°; C4-C5-C6-N7 52°; C5-C6-N7-H24 164°; C4-C5-S8-C9 -56°	0.00
2	C1-C2-C4-C5 -178°; C2-C4-C5-C6 58°; C4-C5-C6-N7 50°; C5-C6-N7-H24 -68°; C4-C5-S8-C9 169°; hydrogen bond N7-H···O10 2.24 Å	1.31
3	C1-C2-C4-C5 178°; C2-C4-C5-C6 173°; C4-C5-C6-N7 70°; C5-C6-N7-H24 -153°; C4-C5-S8-C9 -38°	1.41
4	C1-C2-C4-C5 -178°; C2-C4-C5-C6 57°; C4-C5-C6-N7 49°; C5-C6-N7-H24 55°; C4-C5-S8-C9 58°	2.91
5	C1-C2-C4-C5 68°; C2-C4-C5-C6 79°; C4-C5-C6-N7 -163°; C5-C6-N7-H24 73°; C4-C5-S8-C9 167°	4.53

## C[C@@H](CN)B(O)O

conformer	shape	energy above the lowest (kJ/mol)
1	C1-C2-C3-N4 -176°; C2-C3-N4-H14 -174°; C1-C2-B5-O6 26°; C2-B5-O6-H16 179°; C2-B5-O7-H17 -1°; hydrogen bond O7-H···N4 1.88 Å	0.00
2	C1-C2-C3-N4 67°; C2-C3-N4-H14 -77°; C1-C2-B5-O6 178°; C2-B5-O6-H16 179°; C2-B5-O7-H17 -4°	22.73
3	C1-C2-C3-N4 -166°; C2-C3-N4-H14 63°; C1-C2-B5-O6 4°; C2-B5-O6-H16 0°; C2-B5-O7-H17 179°; hydrogen bond N4-H···O7 2.26 Å	25.35
4	C1-C2-C3-N4 175°; C2-C3-N4-H14 66°; C1-C2-B5-O6 -59°; C2-B5-O6-H16 -178°; C2-B5-O7-H17 180°	33.57
5	C1-C2-C3-N4 -177°; C2-C3-N4-H14 -62°; C1-C2-B5-O6 72°; C2-B5-O6-H16 -177°; C2-B5-O7-H17 177°	35.97

## C[C@@H](CN)[C@@H]1CO1

conformer	shape	energy above the lowest (kJ/mol)
1	C1-C2-C3-N4 -174°; C2-C3-N4-H14 -67°; C1-C2-C5-C6 142°	0.00
2	C1-C2-C3-N4 -62°; C2-C3-N4-H14 71°; C1-C2-C5-C6 142°	2.43
3	C1-C2-C3-N4 59°; C2-C3-N4-H14 52°; C1-C2-C5-C6 22°	2.89
4	C1-C2-C3-N4 -63°; C2-C3-N4-H14 171°; C1-C2-C5-C6 18°	3.76
5	C1-C2-C3-N4 -177°; C2-C3-N4-H14 54°; C1-C2-C5-C6 15°	4.34

## C[C@@H](CN)[C@H]1CO1

conformer	shape	energy above the lowest (kJ/mol)
1	C1-C2-C3-N4 -176°; C2-C3-N4-H14 -53°; C1-C2-C5-C6 90°	0.00
2	C1-C2-C3-N4 58°; C2-C3-N4-H14 162°; C1-C2-C5-C6 92°	1.08
3	C1-C2-C3-N4 -64°; C2-C3-N4-H14 172°; C1-C2-C5-C6 94°	1.09
4	C1-C2-C3-N4 -64°; C2-C3-N4-H14 -60°; C1-C2-C5-C6 94°	2.48
5	C1-C2-C3-N4 61°; C2-C3-N4-H14 -57°; C1-C2-C5-C6 98°	3.66

## C[C@@H](CN)CC#N

conformer	shape	energy above the lowest (kJ/mol)
1	C1-C2-C3-N4 -176°; C2-C3-N4-H14 -165°; C1-C2-C5-C6 -60°	0.00
2	C1-C2-C3-N4 -176°; C2-C3-N4-H14 -170°; C1-C2-C5-C6 64°	0.92
3	C1-C2-C3-N4 60°; C2-C3-N4-H14 -81°; C1-C2-C5-C6 174°	1.77
4	C1-C2-C3-N4 62°; C2-C3-N4-H14 -77°; C1-C2-C5-C6 60°	3.10
5	C1-C2-C3-N4 -178°; C2-C3-N4-H14 51°; C1-C2-C5-C6 -64°	5.88